Distorted molecules, calculated positions (pm) and forces (nN, ±0.014). Atoms in the order of the SMILES, hydrogens last

O=N[C@H](CO)C1CC1:

Energy above the relaxed shape: 62 zJ

Positions:
O1 -155.8 228.0 6.1
N2 -158.8 108.9 33.0
C3 -22.0 45.2 39.9
C4 91.7 143.1 28.9
O5 98.9 233.2 132.7
C6 -25.4 -63.6 -67.6
C7 -87.4 -195.5 -41.4
C8 57.9 -185.7 -43.7
H9 -22.3 -2.1 137.2
H10 85.2 196.0 -73.0
H11 188.4 87.6 25.1
H12 26.2 301.7 121.7
H13 -21.5 -25.2 -172.1
H14 -138.8 -241.6 -122.8
H15 -142.0 -200.5 57.1
H16 112.7 -196.0 58.1
H17 114.7 -230.9 -124.9

Forces:
O1 -0.202 -1.213 0.318
N2 0.586 1.309 -0.313
C3 -1.304 -0.611 -0.901
C4 1.213 -0.220 -4.130
O5 -2.101 3.208 1.245
C6 1.789 2.361 -1.178
C7 -3.518 0.094 2.370
C8 3.986 -1.212 3.205
H9 0.069 -0.359 0.543
H10 -0.012 -1.044 2.028
H11 -1.167 0.424 0.292
H12 2.260 -2.374 0.161
H13 -0.423 -0.496 1.501
H14 -0.325 -0.450 -0.434
H15 1.241 -0.361 -1.936
H16 -1.590 0.560 -3.012
H17 -0.506 0.382 0.243

Bond to hydrogen, length, relaxed length, force on H away from its neighbour:
C3–H9 108.2 109.5 0.645
C4–H10 115.0 109.4 -2.277
C4–H11 111.6 108.9 -1.232
O5–H12 100.5 96.0 -3.271
C6–H13 111.4 108.3 -1.594
C7–H14 106.7 107.9 0.682
C7–H15 112.7 107.9 -2.277
C8–H16 116.1 108.0 -3.442
C8–H17 108.9 107.9 -0.604

Cl[C@@H]1C=C[C@H](c2ccccc2)C=C1:

Energy above the relaxed shape: 60 zJ

Positions:
Cl1 234.4 -302.8 15.4
C2 143.7 -224.3 152.1
C3 0.1 -234.3 130.0
C4 -78.0 -132.1 114.2
C5 -32.3 11.5 112.6
C6 -53.4 79.6 -19.1
C7 6.4 27.2 -138.1
C8 -18.0 87.4 -260.0
C9 -103.4 193.4 -272.8
C10 -160.9 242.5 -157.7
C11 -139.9 188.7 -35.0
C12 116.9 21.1 153.3
C13 196.8 -82.5 170.6
H14 175.0 -281.7 239.9
H15 -39.1 -335.0 123.7
H16 -183.2 -145.2 95.1
H17 -90.7 67.4 187.2
H18 71.1 -59.7 -132.4
H19 33.5 43.2 -346.5
H20 -117.6 241.1 -365.3
H21 -228.2 334.1 -162.9
H22 -188.2 224.7 55.6
H23 158.2 119.7 159.4
H24 300.2 -72.0 192.0

Forces:
Cl1 -0.133 0.042 -0.001
C2 2.727 1.266 1.553
C3 0.769 -3.009 -0.061
C4 -2.074 3.481 -0.941
C5 2.119 0.013 1.766
C6 0.007 -0.978 -3.088
C7 -0.642 0.672 2.458
C8 1.704 -2.338 -1.284
C9 0.395 0.202 1.305
C10 -3.204 4.498 -1.237
C11 1.218 -2.084 2.938
C12 -1.956 0.598 -0.790
C13 -1.856 -2.359 -0.976
H14 -0.212 -0.230 -0.408
H15 -0.098 0.005 0.096
H16 -0.340 -0.263 0.014
H17 0.156 -0.186 -0.111
H18 -0.014 0.160 0.080
H19 -0.601 0.622 0.412
H20 -0.467 0.718 -1.608
H21 1.419 -2.138 -0.134
H22 -0.079 0.405 -0.489
H23 0.041 0.775 0.205
H24 1.122 0.124 0.307

Bond to hydrogen, length, relaxed length, force on H away from its neighbour:
C2–H14 109.5 108.9 -0.267
C3–H15 108.2 108.1 0.025
C4–H16 107.7 108.3 0.362
C5–H17 110.0 109.5 -0.253
C7–H18 108.5 108.4 -0.132
C8–H19 109.9 108.1 -0.856
C9–H20 105.0 108.0 1.805
C10–H21 113.8 108.2 -2.554
C11–H22 108.8 108.3 -0.238
C12–H23 107.1 108.4 0.741
C13–H24 106.1 108.2 1.168